Geometry and vibrations (calculated, isolated molecules, Å, at the energy minimum)

**N#Cc1ccc(CCC=O)cc1, C10H9NO**

Frequencies (harmonic, cm-1): 31, 64, 93, 133, 147, 195, 218, 314, 356, 408, 412, 490, 548, 565, 654, 657, 670, 723, 765, 825, 851, 858, 883, 955, 976, 995, 1026, 1042, 1078, 1130, 1196, 1201, 1220, 1235, 1248, 1320, 1348, 1370, 1386, 1420, 1446, 1453, 1490, 1548, 1612, 1661, 1781, 2281, 2938, 3024, 3060, 3069, 3114, 3175, 3200, 3208, 3214
Zero-point energy: 4.481 eV
Entropy at 298.15 K (vibrations below 60 cm^-1 counted as 60): 432.9 J/(mol K)
Rotational constants (GHz): 2.377, 0.476, 0.429

21
N#Cc1ccc(CCC=O)cc1
N -1.91 4.35 1.97
C -1.48 3.33 1.64
C -0.94 2.06 1.24
C -1.77 0.93 1.20
C -1.25 -0.29 0.81
C 0.10 -0.41 0.45
C 0.63 -1.75 -0.00
C 0.41 -1.98 -1.50
C 1.37 -1.22 -2.38
O 2.34 -0.63 -1.98
C 0.91 0.72 0.50
C 0.40 1.95 0.89
H -2.81 1.02 1.48
H -1.89 -1.16 0.79
H 1.70 -1.81 0.21
H 0.13 -2.54 0.55
H 0.53 -3.04 -1.75
H -0.61 -1.71 -1.80
H 1.14 -1.26 -3.46
H 1.95 0.63 0.21
H 1.04 2.82 0.92

**CCc1cc(-c2ccc([N+](=O)[O-])cc2)[nH]n1, C11H11N3O2**

Frequencies (harmonic, cm-1): 21, 36, 51, 62, 87, 117, 189, 205, 244, 255, 320, 338, 416, 418, 451, 489, 500, 531, 540, 638, 661, 690, 704, 725, 739, 769, 790, 816, 848, 866, 875, 970, 983, 985, 996, 1014, 1033, 1066, 1094, 1096, 1123, 1135, 1190, 1201, 1217, 1278, 1305, 1333, 1346, 1354, 1385, 1413, 1422, 1446, 1484, 1490, 1498, 1505, 1518, 1541, 1584, 1615, 1652, 1657, 3041, 3054, 3101, 3121, 3127, 3191, 3203, 3236, 3237, 3258, 3677
Zero-point energy: 5.738 eV
Entropy at 298.15 K (vibrations below 60 cm^-1 counted as 60): 498.6 J/(mol K)
Rotational constants (GHz): 2.055, 0.197, 0.186

27
CCc1cc(-c2ccc([N+](=O)[O-])cc2)[nH]n1
C 1.01 0.23 4.57
C 1.99 -0.33 3.53
C 1.31 -0.62 2.23
C 0.96 0.29 1.21
C 0.30 -0.47 0.26
C -0.31 -0.12 -1.02
C 0.15 1.01 -1.72
C -0.42 1.36 -2.93
C -1.44 0.57 -3.45
N -2.03 0.94 -4.74
O -1.61 1.94 -5.29
O -2.92 0.21 -5.17
C -1.91 -0.54 -2.78
C -1.35 -0.88 -1.56
N 0.29 -1.74 0.75
N 0.91 -1.85 1.94
H 1.53 0.44 5.51
H 0.22 -0.49 4.77
H 0.55 1.15 4.22
H 2.44 -1.25 3.89
H 2.79 0.39 3.36
H 1.13 1.35 1.18
H 0.96 1.59 -1.32
H -0.07 2.22 -3.49
H -2.72 -1.12 -3.21
H -1.74 -1.73 -1.01
H -0.02 -2.57 0.28

**N#Cc1ccc(/C=C/C(=O)OCBr)cc1, C11H8BrNO2**

Frequencies (harmonic, cm-1): 16, 26, 48, 61, 79, 130, 145, 150, 212, 256, 290, 320, 384, 405, 457, 480, 510, 550, 552, 649, 656, 696, 706, 749, 757, 847, 850, 850, 890, 932, 976, 990, 991, 1014, 1038, 1073, 1129, 1173, 1198, 1225, 1230, 1290, 1303, 1325, 1329, 1349, 1360, 1442, 1477, 1547, 1605, 1657, 1693, 1798, 2280, 3132, 3165, 3190, 3197, 3211, 3214, 3216, 3222
Zero-point energy: 4.507 eV
Entropy at 298.15 K (vibrations below 60 cm^-1 counted as 60): 509.5 J/(mol K)
Rotational constants (GHz): 1.976, 0.113, 0.111

23
N#Cc1ccc(/C=C/C(=O)OCBr)cc1
N -2.39 2.23 -5.41
C -1.86 1.83 -4.46
C -1.22 1.32 -3.29
C 0.17 1.14 -3.27
C 0.78 0.65 -2.13
C 0.04 0.35 -0.98
C 0.74 -0.15 0.19
C 0.20 -0.43 1.39
C 1.07 -0.93 2.47
O 2.25 -1.13 2.41
O 0.33 -1.14 3.60
C 1.03 -1.67 4.68
Br 1.10 -3.61 4.58
C -1.35 0.54 -1.01
C -1.97 1.02 -2.15
H 0.75 1.37 -4.15
H 1.85 0.51 -2.12
H 1.81 -0.30 0.09
H -0.85 -0.31 1.61
H 0.47 -1.43 5.58
H 2.05 -1.33 4.71
H -1.95 0.30 -0.15
H -3.04 1.16 -2.17

**N#Cc1ccc(/C=C\C(=O)OCBr)cc1, C11H8BrNO2**

Frequencies (harmonic, cm-1): 7, 17, 52, 68, 82, 116, 153, 199, 213, 264, 309, 365, 390, 410, 456, 458, 546, 551, 602, 650, 660, 672, 698, 751, 766, 823, 829, 851, 868, 926, 979, 986, 992, 1016, 1040, 1066, 1135, 1166, 1192, 1209, 1229, 1267, 1290, 1325, 1335, 1354, 1436, 1462, 1479, 1546, 1602, 1657, 1683, 1798, 2280, 3132, 3146, 3185, 3205, 3209, 3213, 3221, 3253
Zero-point energy: 4.515 eV
Entropy at 298.15 K (vibrations below 60 cm^-1 counted as 60): 505.0 J/(mol K)
Rotational constants (GHz): 1.142, 0.152, 0.138

23
N#Cc1ccc(/C=C\C(=O)OCBr)cc1
N -2.32 2.73 -4.58
C -1.68 2.15 -3.81
C -0.89 1.44 -2.85
C -0.03 0.42 -3.28
C 0.74 -0.25 -2.35
C 0.65 0.04 -0.99
C 1.53 -0.73 -0.09
C 1.41 -1.11 1.19
C 0.26 -0.93 2.09
O -0.77 -0.36 1.89
O 0.53 -1.57 3.27
C -0.46 -1.46 4.25
Br -0.26 0.18 5.27
C -0.20 1.07 -0.57
C -0.96 1.76 -1.50
H 0.03 0.18 -4.33
H 1.42 -1.03 -2.69
H 2.44 -1.06 -0.58
H 2.22 -1.68 1.62
H -0.32 -2.27 4.94
H -1.46 -1.42 3.81
H -0.26 1.33 0.47
H -1.61 2.56 -1.17

**O=C(O)CCC(=O)[C@@H](O)B(O)O, C5H9BO6**

Frequencies (harmonic, cm-1): 36, 54, 69, 88, 111, 163, 191, 249, 263, 315, 394, 420, 464, 515, 521, 534, 590, 601, 627, 643, 662, 695, 722, 791, 820, 843, 955, 1008, 1053, 1062, 1090, 1121, 1144, 1158, 1198, 1244, 1261, 1306, 1327, 1344, 1385, 1414, 1434, 1468, 1489, 1501, 1737, 1793, 2999, 3066, 3078, 3112, 3145, 3763, 3767, 3784, 3821
Zero-point energy: 4.365 eV
Entropy at 298.15 K (vibrations below 60 cm^-1 counted as 60): 462.0 J/(mol K)
Rotational constants (GHz): 1.963, 0.502, 0.442

21
O=C(O)CCC(=O)[C@@H](O)B(O)O
O 1.34 1.44 1.11
C 0.50 2.27 0.86
O 0.74 3.58 0.94
C -0.91 1.98 0.44
C -1.21 0.49 0.39
C -0.40 -0.18 -0.71
O -0.60 0.12 -1.87
C 0.63 -1.23 -0.38
O 0.90 -1.40 1.00
B 0.18 -2.65 -0.99
O 0.34 -3.76 -0.23
O -0.33 -2.75 -2.23
H 1.66 3.68 1.21
H -1.58 2.50 1.12
H -1.06 2.43 -0.55
H -2.26 0.34 0.14
H -1.01 0.02 1.36
H 1.53 -0.93 -0.93
H 1.27 -0.56 1.32
H 0.69 -3.51 0.63
H -0.43 -1.88 -2.64

**CC/C=C\C=N/CF, C6H10FN**

Frequencies (harmonic, cm-1): 32, 42, 89, 170, 210, 246, 264, 366, 382, 511, 572, 712, 778, 806, 887, 949, 989, 1012, 1019, 1036, 1073, 1098, 1103, 1184, 1279, 1299, 1305, 1341, 1403, 1415, 1420, 1469, 1496, 1498, 1507, 1516, 1669, 1719, 3039, 3041, 3066, 3099, 3117, 3118, 3124, 3133, 3141, 3249
Zero-point energy: 4.153 eV
Entropy at 298.15 K (vibrations below 60 cm^-1 counted as 60): 396.0 J/(mol K)
Rotational constants (GHz): 5.545, 0.813, 0.750

18
CC/C=C\C=N/CF
C -0.27 0.32 -2.93
C 0.75 -0.02 -1.85
C 0.15 -0.92 -0.81
C -0.06 -0.67 0.49
C 0.30 0.59 1.14
N 0.15 0.97 2.35
C -0.42 0.25 3.42
F -0.87 -1.05 3.15
H 0.18 0.91 -3.73
H -1.10 0.89 -2.52
H -0.69 -0.58 -3.38
H 1.59 -0.54 -2.31
H 1.15 0.89 -1.42
H -0.17 -1.88 -1.19
H -0.52 -1.44 1.09
H 0.76 1.33 0.50
H 0.33 0.16 4.21
H -1.28 0.80 3.78